Isomers (calculated, gas phase, 298.15 K, ±0.3 kcal/mol):

C7H12F3NO4S

isomer,ΔH relative to the lowest isomer listed (kcal/mol)
CO[C@@H]1CN[C@H](S(C)(=O)=O)[C@@H]1OC(F)(F)F,3.7
CO[C@@H]1CN[C@@H](S(C)(=O)=O)[C@H]1OC(F)(F)F,0.8
CO[C@@H]1CN[C@@H](S(C)(=O)=O)[C@@H]1OC(F)(F)F,0.6
CO[C@@H]1CN[C@H](S(C)(=O)=O)[C@H]1OC(F)(F)F,0.0

C5H9F3O2S

isomer,ΔH relative to the lowest isomer listed (kcal/mol)
CSCOCOCC(F)(F)F,21.1
COCCSCOC(F)(F)F,18.1
C[S@@](=O)CCCOC(F)(F)F,15.8
C[S@@](=O)C[C@H](CO)C(F)(F)F,14.4
CS[C@@H](CO)COC(F)(F)F,6.1
CS(=O)(=O)CCCC(F)(F)F,0.0

C14H25N

isomer,ΔH relative to the lowest isomer listed (kcal/mol)
C1CC[C@@H]2CCC[C@@H]3CCN[C@@H]3[C@@H]2CC1,5.1
C1CC[C@@H]2CCC[C@@H]3CCN[C@H]3[C@@H]2CC1,1.6
C1CC[C@@H]2CCC[C@@H]3CCN[C@H]3[C@H]2CC1,0.3
C1CC[C@@H]2CCC[C@@H]3CCN[C@@H]3[C@H]2CC1,0.0